Computed isomers of C10H13NO2 (isolated molecules, 298.15 K, from a machine-learned potential, ±0.2 kcal/mol):

isomer	ΔH relative to the lowest isomer listed (kcal/mol)
COC/C=N/COc1ccccc1	0.0
COC/C=N\COc1ccccc1	3.1